Reaction energies (computed, gas phase, 298.15 K, machine-learned potential, ±0.03 eV)

reaction	type	reaction enthalpy (eV)
COC(O)(O)Cc1ccccc1 + chlorine (ClCl) ⇌ COC(O)(O)Cc1cccc(Cl)c1 + hydrogen chloride (Cl)	chlorination of the aromatic ring	-1.279
COC(O)(O)Cc1ccccc1 + methane (C) ⇌ COC(C)(O)O + toluene (Cc1ccccc1)	exchange of groups with methane	0.150
COC(O)(O)Cc1ccccc1 + chlorine (ClCl) ⇌ COC(O)(O)C(Cl)c1ccccc1 + hydrogen chloride (Cl)	chlorination of a saturated carbon	-1.195
COC(O)(O)Cc1ccccc1 + nitric acid (O[N+](=O)[O-]) ⇌ COC(O)(O)Cc1cccc([N+](=O)[O-])c1 + water (O)	nitration of the aromatic ring with nitric acid	-1.323
COCCC(O)(OC)c1ccc(OC)cc1 + chlorine (ClCl) ⇌ COCCC(O)(OCCl)c1ccc(OC)cc1 + hydrogen chloride (Cl)	chlorination of a saturated carbon	-1.154
COCCC(O)(OC)c1ccc(OC)cc1 + chlorine (ClCl) ⇌ COCC(Cl)C(O)(OC)c1ccc(OC)cc1 + hydrogen chloride (Cl)	chlorination of a saturated carbon	-1.022
COCCC(O)(OC)c1ccc(OC)cc1 + chlorine (ClCl) ⇌ COCCC(O)(OC)c1ccc(OC)c(Cl)c1 + hydrogen chloride (Cl)	chlorination of the aromatic ring	-1.126
COCCC(O)(OC)c1ccc(OC)cc1 + methane (C) ⇌ COCCC(O)OC + COc1ccc(C)cc1	exchange of groups with methane	0.305
CN(C)C1CCN(Br)C(=O)C1 + chlorine (ClCl) ⇌ CN(C)C1CC(=O)N(Br)CC1Cl + hydrogen chloride (Cl)	chlorination of a saturated carbon	-1.226
CN(C)C1CCN(Br)C(=O)C1 + chlorine (ClCl) ⇌ CN(C)C1CCN(Br)C(=O)C1Cl + hydrogen chloride (Cl)	chlorination of a saturated carbon	-1.102
CC(Cl)C[N+](=O)[O-] + water (O) ⇌ CC(O)C[N+](=O)[O-] + hydrogen chloride (Cl)	exchange of chlorine for hydroxyl	0.094
CC(Cl)C[N+](=O)[O-] + chlorine (ClCl) ⇌ CC(Cl)C(Cl)[N+](=O)[O-] + hydrogen chloride (Cl)	chlorination of a saturated carbon	-1.041
CC(Cl)C[N+](=O)[O-] + 3 hydrogen ([H][H]) ⇌ CC(Cl)CN + 2 water (O)	reduction of the nitro group with hydrogen	-4.589
CC(Cl)C[N+](=O)[O-] + methane (C) ⇌ chloroethane (CCCl) + CC[N+](=O)[O-]	exchange of groups with methane	0.140
CC(=O)C(=N)CC1CO1 + hydrogen cyanide (C#N) ⇌ CC(O)(C#N)C(=N)CC1CO1	addition of hydrogen cyanide to the carbonyl group	-0.537
CC(=O)C(=N)CC1CO1 + water (O) ⇌ CC(O)(O)C(=N)CC1CO1	hydration of the carbonyl group	-0.311
CC(=O)C(=N)CC1CO1 + hydrogen ([H][H]) ⇌ CC(=O)C(N)CC1CO1	hydrogenation of the C=N bond	-0.947
CC(=O)C(=N)CC1CO1 + chlorine (ClCl) ⇌ N=C(CC1CO1)C(=O)CCl + hydrogen chloride (Cl)	chlorination of a saturated carbon	-1.050
COCOC(=O)C(O)NC(C)=O + methane (C) ⇌ ethane (CC) + COCOC(=O)C(O)NC=O	exchange of groups with methane	0.487
COCOC(=O)C(O)NC(C)=O + water (O) ⇌ CC(=O)NC(O)C(=O)O + COCO	hydrolysis of the C(=O)-O bond	-0.068
COCOC(=O)C(O)NC(C)=O ⇌ COCOC(=O)C(=O)NC(C)=O + hydrogen ([H][H])	loss of hydrogen from the alcohol	0.529
COCOC(=O)C(O)NC(C)=O + water (O) ⇌ acetic acid (CC(=O)O) + COCOC(=O)C(N)O	hydrolysis of the C(=O)-N bond	0.150
NC(=O)c1cc(O)no1 + methane (C) ⇌ Cc1cc(O)no1 + formamide (NC=O)	exchange of groups with methane	0.220
NC(=O)c1cc(O)no1 + nitric acid (O[N+](=O)[O-]) ⇌ NC(=O)c1onc(O)c1[N+](=O)[O-] + water (O)	nitration of the aromatic ring with nitric acid	-0.861
NC(=O)c1cc(O)no1 + chlorine (ClCl) ⇌ NC(=O)c1onc(O)c1Cl + hydrogen chloride (Cl)	chlorination of the aromatic ring	-0.954
NC(=O)c1cc(O)no1 + water (O) ⇌ ammonia (N) + O=C(O)c1cc(O)no1	hydrolysis of the C(=O)-N bond	0.211
CC(CC=O)c1ccc(N)cc1 + water (O) ⇌ CC(CC(O)O)c1ccc(N)cc1	hydration of the carbonyl group	-0.344
CC(CC=O)c1ccc(N)cc1 + chlorine (ClCl) ⇌ CC(CC=O)c1ccc(N)c(Cl)c1 + hydrogen chloride (Cl)	chlorination of the aromatic ring	-1.335
CC(CC=O)c1ccc(N)cc1 + nitric acid (O[N+](=O)[O-]) ⇌ CC(CC=O)c1ccc(N)c([N+](=O)[O-])c1 + water (O)	nitration of the aromatic ring with nitric acid	-1.413
CC(CC=O)c1ccc(N)cc1 + chlorine (ClCl) ⇌ CC(CC=O)c1ccc(N)cc1Cl + hydrogen chloride (Cl)	chlorination of the aromatic ring	-1.297
CC(=O)CCC(=N)OCS + hydrogen cyanide (C#N) ⇌ CC(O)(C#N)CCC(=N)OCS	addition of hydrogen cyanide to the carbonyl group	-0.335
CC(=O)CCC(=N)OCS + chlorine (ClCl) ⇌ CC(=O)CC(Cl)C(=N)OCS + hydrogen chloride (Cl)	chlorination of a saturated carbon	-1.164
CC(=O)CCC(=N)OCS + methylamine (CN) ⇌ CN=C(C)CCC(=N)OCS + water (O)	imine formation with methylamine	0.108
CC(=O)CCC(=N)OCS + methane (C) ⇌ acetone (CC(C)=O) + CCC(=N)OCS	exchange of groups with methane	0.177
CCCNC(=O)c1cccc(CC)c1 + nitric acid (O[N+](=O)[O-]) ⇌ CCCNC(=O)c1cc(CC)ccc1[N+](=O)[O-] + water (O)	nitration of the aromatic ring with nitric acid	-1.141
CCCNC(=O)c1cccc(CC)c1 + chlorine (ClCl) ⇌ CCCNC(=O)c1ccc(Cl)c(CC)c1 + hydrogen chloride (Cl)	chlorination of the aromatic ring	-1.293
CCCNC(=O)c1cccc(CC)c1 + chlorine (ClCl) ⇌ CCCNC(=O)c1cc(CC)ccc1Cl + hydrogen chloride (Cl)	chlorination of the aromatic ring	-1.178
CCCNC(=O)c1cccc(CC)c1 + chlorine (ClCl) ⇌ CCc1cccc(C(=O)NCCCCl)c1 + hydrogen chloride (Cl)	chlorination of a saturated carbon	-1.298
CSC1C=C1C1CO1 + chlorine (ClCl) ⇌ CSC1C=C1C1OC1Cl + hydrogen chloride (Cl)	chlorination of a saturated carbon	-1.306
CSC1C=C1C1CO1 + hydrogen ([H][H]) ⇌ CSC1CC1C1CO1	hydrogenation of the C=C bond	-2.275
CSC1C=C1C1CO1 + hydrogen chloride (Cl) ⇌ CSC1C(Cl)C1C1CO1	addition of hydrogen chloride to the C=C bond	-1.528
CSC1C=C1C1CO1 + bromine (BrBr) ⇌ CSC1C(Br)C1(Br)C1CO1	addition of bromine to the C=C bond	-2.001
Cc1ccc(O)cc1 + chlorine (ClCl) ⇌ Oc1ccc(CCl)cc1 + hydrogen chloride (Cl)	chlorination of a saturated carbon	-1.204
Cc1ccc(O)cc1 + nitric acid (O[N+](=O)[O-]) ⇌ Cc1ccc(O)c([N+](=O)[O-])c1 + water (O)	nitration of the aromatic ring with nitric acid	-1.490
Cc1ccc(O)cc1 + chlorine (ClCl) ⇌ Cc1ccc(O)c(Cl)c1 + hydrogen chloride (Cl)	chlorination of the aromatic ring	-1.342
Cc1ccc(O)cc1 + nitric acid (O[N+](=O)[O-]) ⇌ Cc1ccc(O)cc1[N+](=O)[O-] + water (O)	nitration of the aromatic ring with nitric acid	-1.247